Heats of reaction, computed (gas phase, 298.15 K, machine-learned potential, ±0.03 eV)

reaction	ΔH (eV)
CC(CS)CC(F)(F)F + C (methane) → CCCC(F)(F)F + CCS	0.149
CC(CS)CCc1ccccc1 + ClCl (chlorine) → CC(CS)CCc1cccc(Cl)c1 + Cl (hydrogen chloride)	-1.288
CC(CS)CN(C)C + C (methane) → CCCN(C)C + CCS	0.254
CC(CS)CS + ClCl (chlorine) → SCC(CS)CCl + Cl (hydrogen chloride)	-1.210